# Vibrations of O=[N+]([O-])c1cc(S(=O)(=O)N[C@@H]2CC[C@H]3CCC[C@@H]32)n[nH]1, C11H16N4O4S, computed (gas phase, harmonic)

Harmonic vibrations (cm^-1): 14, 24, 30, 54, 77, 87, 94, 118, 135, 151, 202, 215, 246, 278, 298, 330, 367, 392, 416, 464, 474, 495, 532, 556, 576, 584, 585, 642, 645, 667, 713, 742, 764, 768, 793, 831, 835, 862, 890, 905, 912, 952, 962, 978, 983, 992, 1016, 1030, 1040, 1080, 1098, 1102, 1137, 1145, 1185, 1188, 1193, 1213, 1229, 1249, 1253, 1273, 1280, 1285, 1297, 1310, 1320, 1326, 1331, 1359, 1364, 1377, 1394, 1411, 1411, 1414, 1433, 1454, 1492, 1495, 1502, 1511, 1514, 1520, 1574, 1605, 2982, 3000, 3040, 3048, 3056, 3063, 3064, 3074, 3094, 3100, 3110, 3115, 3128, 3300, 3580, 3648
Zero-point energy: 180.8 kcal/mol
Entropy at 298.15 K (vibrations below 60 cm^-1 counted as 60): 577.3 J/(mol K)
Rotational constants (GHz): 0.697, 0.155, 0.145